Acidities (computed, gas phase, 298.15 K, ±0.5 kcal/mol)

C=C(C)CC#Cc1ccc(N)cc1:

{"ion_formed": "C=C(C)CC#Cc1ccc([NH-])cc1", "atom": "N", "deprotonation_enthalpy_kcal_per_mol": 359.5}

O=[N+]([O-])c1cncc(S)c1:

{"ion_formed": "O=[N+]([O-])c1cncc([S-])c1", "atom": "S", "deprotonation_enthalpy_kcal_per_mol": 322.2}

Oc1coc(-c2ccccc2)n1:

{"ion_formed": "[O-]c1coc(-c2ccccc2)n1", "atom": "O", "deprotonation_enthalpy_kcal_per_mol": 345.7}

CC(C)(CO)CBr:

{"ion_formed": "CC(C)(C[O-])CBr", "atom": "O", "deprotonation_enthalpy_kcal_per_mol": 365.8}

Cc1snnc1O:

{"ion_formed": "Cc1snnc1[O-]", "atom": "O", "deprotonation_enthalpy_kcal_per_mol": 339.7}